Reaction thermochemistry (calculated, isolated molecules, 298.15 K, machine-learned potential, ±2 kJ/mol):

reaction	type	ΔH (kJ/mol)	Gibbs energy of reaction (kJ/mol)
CC(Br)C1CCC1 + chlorine (ClCl) = CC(Br)C1(Cl)CCC1 + hydrogen chloride (Cl)	chlorination of a saturated carbon	-129	-125
CC(Br)C1CCC1 + hydrogen ([H][H]) = CCC(C)C(C)Br	opening of the four-membered ring with hydrogen	-141	-109
CC(Br)CCCO = C=CCCCO + hydrogen bromide (Br)	loss of hydrogen bromide	83	40
CC(Br)CCCO + methane (C) = ethane (CC) + OCCCCBr	exchange of groups with methane	24	21
CC(Br)CCCl = C=CCCCl + hydrogen bromide (Br)	loss of hydrogen bromide	86	39
CC(Br)CCCl = C=CC(C)Br + hydrogen chloride (Cl)	loss of hydrogen chloride	67	21
CC(Br)CCF + methane (C) = bromoethane (CCBr) + CCCF	exchange of groups with methane	23	14
CC(Br)CCF + ammonia (N) = CC(N)CCF + hydrogen bromide (Br)	exchange of bromine for amino	23	25